**Computed bond lengths and angles (gas phase, atoms numbered as in the SMILES, hydrogens last)**

C/C(O)=C\S:

| bond | length (Å) |
| --- | --- |
| C1-C2 | 1.486 |
| C2-O3 | 1.364 |
| C2=C4 | 1.341 |
| C4-S5 | 1.758 |
| C1-H6 | 1.089 |
| C1-H7 | 1.084 |
| C1-H8 | 1.089 |
| O3-H9 | 0.961 |
| C4-H10 | 1.084 |
| S5-H11 | 1.340 |

| angle | value (degrees) |
| --- | --- |
| C1-C2-O3 | 110.9 |
| C1-C2-C4 | 127.5 |
| O3-C2-C4 | 121.6 |
| C2-C4-S5 | 123.5 |

C/C(S)=C\C(N)=O:

| bond | length (Å) |
| --- | --- |
| C1-C2 | 1.495 |
| C2-S3 | 1.762 |
| C2=C4 | 1.344 |
| C4-C5 | 1.481 |
| C5-N6 | 1.365 |
| C5=O7 | 1.220 |
| C1-H8 | 1.091 |
| C1-H9 | 1.090 |
| C1-H10 | 1.084 |
| S3-H11 | 1.336 |
| C4-H12 | 1.084 |
| N6-H13 | 1.001 |
| N6-H14 | 1.003 |

| angle | value (degrees) |
| --- | --- |
| C1-C2-S3 | 116.5 |
| C1-C2-C4 | 126.8 |
| S3-C2-C4 | 116.7 |
| C2-C4-C5 | 125.7 |
| C4-C5-N6 | 113.2 |
| C4-C5-O7 | 125.8 |
| N6-C5-O7 | 121.0 |

C/C(S)=C/[SiH3]:

| bond | length (Å) |
| --- | --- |
| C1-C2 | 1.502 |
| C2-S3 | 1.763 |
| C2=C4 | 1.344 |
| C4-Si5 | 1.851 |
| C1-H6 | 1.087 |
| C1-H7 | 1.090 |
| C1-H8 | 1.090 |
| S3-H9 | 1.338 |
| C4-H10 | 1.086 |
| Si5-H11 | 1.480 |
| Si5-H12 | 1.478 |
| Si5-H13 | 1.474 |

| angle | value (degrees) |
| --- | --- |
| C1-C2-S3 | 111.1 |
| C1-C2-C4 | 123.5 |
| S3-C2-C4 | 125.5 |
| C2-C4-Si5 | 127.5 |